# Calculated geometry and vibrations of Brc1ccccc1NCc1nccc2cncnc12, C14H11BrN4 (gas phase, Å, at the energy minimum)

Harmonic vibrations (cm^-1): 18, 22, 45, 95, 129, 136, 171, 188, 222, 260, 295, 318, 347, 415, 435, 441, 474, 490, 509, 522, 535, 561, 590, 638, 646, 678, 698, 724, 739, 757, 812, 825, 832, 847, 858, 905, 946, 948, 977, 986, 991, 1007, 1041, 1065, 1076, 1097, 1106, 1123, 1157, 1181, 1193, 1239, 1276, 1278, 1293, 1319, 1324, 1350, 1380, 1395, 1417, 1424, 1471, 1481, 1491, 1498, 1502, 1550, 1600, 1620, 1626, 1645, 1655, 3074, 3126, 3156, 3187, 3187, 3198, 3200, 3204, 3210, 3216, 3576
Zero-point energy: 143.3 kcal/mol
Entropy at 298.15 K (vibrations below 60 cm^-1 counted as 60): 517.6 J/(mol K)
Rotational constants (GHz): 0.446, 0.241, 0.186

30
C14H11BrN4
H 0.2290 -3.7663 1.2484
C -1.4262 -0.9350 -0.6874
C 2.9402 0.9133 1.4790
H 0.3318 -0.6913 -2.8876
C -0.0707 -1.3365 -0.8921
C 1.2504 2.5417 0.0389
N 0.4712 -2.3199 -0.2112
N 0.9201 0.8120 -1.6258
C -2.1804 -1.6014 0.2885
H 3.1725 2.5830 2.8192
N -1.9579 0.0673 -1.4398
H 0.1030 1.3390 -1.8943
Br 0.0779 3.6832 -0.9169
C 2.3371 0.4318 0.3251
H 1.6360 4.0349 1.5112
H 3.5960 0.2613 2.0387
C 0.7817 -0.6043 -1.9000
C -3.5149 -1.1578 0.4538
N -4.0272 -0.1855 -0.2600
H 2.5207 -0.5864 0.0155
H -3.6423 1.1762 -1.7720
H -2.1256 -3.1847 1.7768
C -0.2774 -2.9671 0.7256
H -4.1561 -1.6262 1.1926
C 1.8481 3.0253 1.1911
C -1.5754 -2.6490 1.0159
H 1.7559 -1.0883 -1.9311
C 1.4820 1.2418 -0.4362
C 2.7052 2.2093 1.9203
C -3.2047 0.3796 -1.1861